Isomers (computed, gas phase, 298.15 K, ±1 kJ/mol)

C8H15N

isomer	ΔH relative to the lowest isomer listed (kJ/mol)
N[C@H]1C[C@H]2CCC[C@@H]1C2	6
N[C@H]1C[C@@H]2CCC[C@H]1C2	0

C12H17BrN4O3

isomer	ΔH relative to the lowest isomer listed (kJ/mol)
CC(=O)N[C@H]1CC[C@H]2OCc3n[nH]nc3[C@@H]2[C@@H](Br)[C@@H]1O	11
CC(=O)N[C@H]1CC[C@H]2OCc3n[nH]nc3[C@@H]2[C@H](Br)[C@H]1O	0

C14H13F3O

isomer	ΔH relative to the lowest isomer listed (kJ/mol)
C=CC/C=C\[C@H](C=O)c1ccc(C(F)(F)F)cc1	1
C=CC/C=C/[C@H](C=O)c1ccc(C(F)(F)F)cc1	0

C6H12O5S

isomer	ΔH relative to the lowest isomer listed (kJ/mol)
COC(=O)C[C@H](O)[C@H](O)[S@@](C)=O	6
COC(=O)C[C@H](O)[C@H](O)[S@](C)=O	5
COC(=O)C[C@H](O)[C@@H](O)[S@](C)=O	2
COC(=O)C[C@H](O)[C@@H](O)[S@@](C)=O	0